Computed conformers (isolated molecules, atoms numbered as in the SMILES, hydrogens last, machine-learned potential, ±0.4 kJ/mol):

CC(=O)NCc1c(NN)cnn1C(C)C

conformer  shape                                                                                                                     ΔE (kJ/mol)
1          C1-C2-N4-C5 -176°; C2-N4-C5-C6 77°; N4-C5-C6-C7 -97°; C6-C7-N8-N9 167°; C7-N8-N9-H23 80°; hydrogen bond N8-H···O3 2.08 Å  0.0
2          C1-C2-N4-C5 179°; C2-N4-C5-C6 -113°; N4-C5-C6-C7 -106°; C6-C7-N8-N9 101°; C7-N8-N9-H23 26°                                1.7
3          C1-C2-N4-C5 176°; C2-N4-C5-C6 -112°; N4-C5-C6-C7 -100°; C6-C7-N8-N9 -160°; C7-N8-N9-H23 32°                               2.7
4          C1-C2-N4-C5 -171°; C2-N4-C5-C6 111°; N4-C5-C6-C7 48°; C6-C7-N8-N9 92°; C7-N8-N9-H23 -86°                                  6.5
5          C1-C2-N4-C5 179°; C2-N4-C5-C6 -93°; N4-C5-C6-C7 -43°; C6-C7-N8-N9 -175°; C7-N8-N9-H23 80°                                 18.9

CC(=O)NCc1c(Oc2cnno2)ccc(CCO)c1S(N)(=O)=O

conformer  shape                                                                                                                                                                                       ΔE (kJ/mol)
1          C1-C2-N4-C5 -180°; C2-N4-C5-C6 96°; N4-C5-C6-C7 58°; C6-C7-O8-C9 94°; C7-O8-C9-C10 0°; hydrogen bond O19-H···O23 2.07 Å; hydrogen bond N22-H···O3 1.83 Å; hydrogen bond N22-H···O19 2.13 Å  0.0
2          C1-C2-N4-C5 -180°; C2-N4-C5-C6 -74°; N4-C5-C6-C7 -60°; C6-C7-O8-C9 106°; C7-O8-C9-C10 9°; hydrogen bond N22-H···O3 1.89 Å                                                                   13.7
3          C1-C2-N4-C5 175°; C2-N4-C5-C6 -72°; N4-C5-C6-C7 -60°; C6-C7-O8-C9 108°; C7-O8-C9-C10 -177°; hydrogen bond N22-H···O3 1.89 Å                                                                 28.0
4          C1-C2-N4-C5 174°; C2-N4-C5-C6 71°; N4-C5-C6-C7 -119°; C6-C7-O8-C9 130°; C7-O8-C9-C10 -31°                                                                                                   31.0
5          C1-C2-N4-C5 178°; C2-N4-C5-C6 119°; N4-C5-C6-C7 -85°; C6-C7-O8-C9 -96°; C7-O8-C9-C10 149°; hydrogen bond N4-H···O23 2.23 Å                                                                  32.9

CC(=O)NCc1c[nH]c(Cl)n1

conformer  shape                                                   ΔE (kJ/mol)
1          C1-C2-N4-C5 172°; C2-N4-C5-C6 -77°; N4-C5-C6-C7 90°     0.0
2          C1-C2-N4-C5 173°; C2-N4-C5-C6 -77°; N4-C5-C6-C7 89°     0.0
3          C1-C2-N4-C5 -174°; C2-N4-C5-C6 -167°; N4-C5-C6-C7 137°  2.5
4          C1-C2-N4-C5 -17°; C2-N4-C5-C6 -82°; N4-C5-C6-C7 114°    16.8
5          C1-C2-N4-C5 -14°; C2-N4-C5-C6 169°; N4-C5-C6-C7 -128°   18.0

CC(=O)NCc1cc(O)c(O)nc1CSc1csnn1

conformer  shape                                                                                                                           ΔE (kJ/mol)
1          C1-C2-N4-C5 -180°; C2-N4-C5-C6 -96°; N4-C5-C6-C7 60°; C7-C8-O9-H28 178°; C8-C10-O11-H29 179°; hydrogen bond N4-H···N19 2.25 Å   0.0
2          C1-C2-N4-C5 -176°; C2-N4-C5-C6 76°; N4-C5-C6-C7 -105°; C7-C8-O9-H28 178°; C8-C10-O11-H29 179°; hydrogen bond N4-H···N20 2.12 Å  2.3
3          C1-C2-N4-C5 176°; C2-N4-C5-C6 -84°; N4-C5-C6-C7 78°; C7-C8-O9-H28 -3°; C8-C10-O11-H29 1°                                        6.6
4          C1-C2-N4-C5 179°; C2-N4-C5-C6 117°; N4-C5-C6-C7 98°; C7-C8-O9-H28 180°; C8-C10-O11-H29 178°                                     9.9
5          C1-C2-N4-C5 178°; C2-N4-C5-C6 -78°; N4-C5-C6-C7 96°; C7-C8-O9-H28 -178°; C8-C10-O11-H29 -180°                                   13.5

CC(=O)NCc1cccc([C@@H](CN)[C@@H](CF)n2cnnn2)c1

conformer  shape                                                                                              ΔE (kJ/mol)
1          C1-C2-N4-C5 -169°; C2-N4-C5-C6 -71°; N4-C5-C6-C7 134°; C9-C10-C11-C12 141°; C10-C11-C12-N13 -164°  0.0
2          C1-C2-N4-C5 179°; C2-N4-C5-C6 -89°; N4-C5-C6-C7 -114°; C9-C10-C11-C12 117°; C10-C11-C12-N13 -58°   0.2
3          C1-C2-N4-C5 -173°; C2-N4-C5-C6 64°; N4-C5-C6-C7 68°; C9-C10-C11-C12 128°; C10-C11-C12-N13 -63°     0.2
4          C1-C2-N4-C5 -180°; C2-N4-C5-C6 93°; N4-C5-C6-C7 -64°; C9-C10-C11-C12 117°; C10-C11-C12-N13 -59°    5.5
5          C1-C2-N4-C5 173°; C2-N4-C5-C6 -88°; N4-C5-C6-C7 77°; C9-C10-C11-C12 -44°; C10-C11-C12-N13 -164°    7.3

CC(=O)NCc1cccc([C@@H](CN)[C@H](CF)n2cnnn2)c1

conformer  shape                                                                                             ΔE (kJ/mol)
1          C1-C2-N4-C5 172°; C2-N4-C5-C6 -77°; N4-C5-C6-C7 -90°; C9-C10-C11-C12 -72°; C10-C11-C12-N13 71°    0.0
2          C1-C2-N4-C5 180°; C2-N4-C5-C6 97°; N4-C5-C6-C7 159°; C9-C10-C11-C12 136°; C10-C11-C12-N13 -60°    1.0
3          C1-C2-N4-C5 -173°; C2-N4-C5-C6 92°; N4-C5-C6-C7 -78°; C9-C10-C11-C12 -40°; C10-C11-C12-N13 -158°  12.9
4          C1-C2-N4-C5 -176°; C2-N4-C5-C6 89°; N4-C5-C6-C7 -77°; C9-C10-C11-C12 126°; C10-C11-C12-N13 177°   14.7
5          C1-C2-N4-C5 12°; C2-N4-C5-C6 71°; N4-C5-C6-C7 23°; C9-C10-C11-C12 88°; C10-C11-C12-N13 70°        19.9